## Conformers, calculated (isolated molecules, atoms numbered as in the SMILES, hydrogens last, from a machine-learned potential, ±0.1 kcal/mol)

### COC(=O)[C@H]1CCCC[C@H](/C=C/n2cnc(C(F)F)n2)C1

conformer,shape,relative energy (kcal/mol)
1,C1-O2-C3-O4 0°; O2-C3-C5-C6 -25°; C9-C10-C11-C12 -121°; C11-C12-N13-C14 -178°; N15-C16-C17-F18 -98°,0.00
2,C1-O2-C3-O4 -1°; O2-C3-C5-C6 163°; C9-C10-C11-C12 -123°; C11-C12-N13-C14 -180°; N15-C16-C17-F18 -107°,0.40
3,C1-O2-C3-O4 -1°; O2-C3-C5-C6 33°; C9-C10-C11-C12 122°; C11-C12-N13-C14 179°; N15-C16-C17-F18 -123°,1.21
4,C1-O2-C3-O4 1°; O2-C3-C5-C6 -58°; C9-C10-C11-C12 111°; C11-C12-N13-C14 -178°; N15-C16-C17-F18 58°,1.79
5,C1-O2-C3-O4 -1°; O2-C3-C5-C6 31°; C9-C10-C11-C12 -5°; C11-C12-N13-C14 177°; N15-C16-C17-F18 -115°,2.08

### COC(=O)[C@H]1CCCC[C@H](/C=C\n2cnc(C(F)F)n2)C1

conformer,shape,relative energy (kcal/mol)
1,C1-O2-C3-O4 0°; O2-C3-C5-C6 52°; C9-C10-C11-C12 125°; C11-C12-N13-C14 36°; N15-C16-C17-F18 110°,0.00
2,C1-O2-C3-O4 -1°; O2-C3-C5-C6 -123°; C9-C10-C11-C12 130°; C11-C12-N13-C14 40°; N15-C16-C17-F18 -59°,0.68
3,C1-O2-C3-O4 -1°; O2-C3-C5-C6 -176°; C9-C10-C11-C12 137°; C11-C12-N13-C14 -148°; N15-C16-C17-F18 -48°,1.19
4,C1-O2-C3-O4 0°; O2-C3-C5-C6 23°; C9-C10-C11-C12 142°; C11-C12-N13-C14 16°; N15-C16-C17-F18 112°,1.95
5,C1-O2-C3-O4 -1°; O2-C3-C5-C6 155°; C9-C10-C11-C12 105°; C11-C12-N13-C14 -39°; N15-C16-C17-F18 138°,4.29

### COC(=O)[C@H]1CCCC[C@@H](/C=C/n2cnc(C(F)F)n2)C1

conformer,shape,relative energy (kcal/mol)
1,C1-O2-C3-O4 -2°; O2-C3-C5-C6 159°; C9-C10-C11-C12 -121°; C11-C12-N13-C14 179°; N15-C16-C17-F18 -138°,0.00
2,C1-O2-C3-O4 0°; O2-C3-C5-C6 -52°; C9-C10-C11-C12 -120°; C11-C12-N13-C14 179°; N15-C16-C17-F18 59°,0.02
3,C1-O2-C3-O4 1°; O2-C3-C5-C6 87°; C9-C10-C11-C12 -118°; C11-C12-N13-C14 -3°; N15-C16-C17-F18 60°,0.08
4,C1-O2-C3-O4 1°; O2-C3-C5-C6 72°; C9-C10-C11-C12 4°; C11-C12-N13-C14 -179°; N15-C16-C17-F18 126°,0.18
5,C1-O2-C3-O4 1°; O2-C3-C5-C6 60°; C9-C10-C11-C12 120°; C11-C12-N13-C14 175°; N15-C16-C17-F18 -133°,0.21

### COC(=O)[C@H]1CCCC[C@H](/C=N/O)CC1

conformer,shape,relative energy (kcal/mol)
1,C1-O2-C3-O4 1°; O2-C3-C5-C6 74°; C9-C10-C11-N12 116°; C11-N12-O13-H30 180°,0.00
2,C1-O2-C3-O4 -1°; O2-C3-C5-C6 156°; C9-C10-C11-N12 114°; C11-N12-O13-H30 -180°,0.55
3,C1-O2-C3-O4 -2°; O2-C3-C5-C6 156°; C9-C10-C11-N12 -137°; C11-N12-O13-H30 -180°,0.68
4,C1-O2-C3-O4 0°; O2-C3-C5-C6 110°; C9-C10-C11-N12 113°; C11-N12-O13-H30 180°,0.79
5,C1-O2-C3-O4 0°; O2-C3-C5-C6 -60°; C9-C10-C11-N12 114°; C11-N12-O13-H30 180°,1.07

### COC(=O)[C@H]1CCCC[C@H](/C=N\O)CC1

conformer,shape,relative energy (kcal/mol)
1,C1-O2-C3-O4 1°; O2-C3-C5-C6 75°; C9-C10-C11-N12 82°; C11-N12-O13-H30 178°,0.00
2,C1-O2-C3-O4 1°; O2-C3-C5-C6 94°; C9-C10-C11-N12 80°; C11-N12-O13-H30 178°,0.63
3,C1-O2-C3-O4 0°; O2-C3-C5-C6 -60°; C9-C10-C11-N12 161°; C11-N12-O13-H30 -178°,0.80
4,C1-O2-C3-O4 0°; O2-C3-C5-C6 -61°; C9-C10-C11-N12 80°; C11-N12-O13-H30 178°,1.10
5,C1-O2-C3-O4 2°; O2-C3-C5-C6 74°; C9-C10-C11-N12 -67°; C11-N12-O13-H30 -179°,1.50

### COC(=O)[C@H]1CCCC[C@@H](/C=N/O)CC1

conformer,shape,relative energy (kcal/mol)
1,C1-O2-C3-O4 -2°; O2-C3-C5-C6 157°; C9-C10-C11-N12 -117°; C11-N12-O13-H30 -180°,0.00
2,C1-O2-C3-O4 0°; O2-C3-C5-C6 -68°; C9-C10-C11-N12 -115°; C11-N12-O13-H30 -180°,0.82
3,C1-O2-C3-O4 0°; O2-C3-C5-C6 -68°; C9-C10-C11-N12 122°; C11-N12-O13-H30 -179°,0.98
4,C1-O2-C3-O4 1°; O2-C3-C5-C6 69°; C9-C10-C11-N12 -1°; C11-N12-O13-H30 180°,0.99